**Computed conformers (isolated molecules, atoms numbered as in the SMILES, hydrogens last, ±0.004 eV)**

CP(C)(=O)CC(=O)OCC(N)=O

conformer,shape,relative energy (eV)
1,C1-P2-C5-C6 -174°; P2-C5-C6-O7 -83°; C5-C6-O8-C9 -174°; C6-O8-C9-C10 94°; O8-C9-C10-N11 -1°; hydrogen bond N11-H···O4 1.93 Å,0.000
2,C1-P2-C5-C6 156°; P2-C5-C6-O7 -124°; C5-C6-O8-C9 -177°; C6-O8-C9-C10 89°; O8-C9-C10-N11 0°; hydrogen bond N11-H···O4 1.90 Å,0.053

CP(C)(=O)CC(=O)OCCc1ccccc1

conformer,shape,relative energy (eV)
1,C1-P2-C5-C6 -48°; P2-C5-C6-O7 -78°; C5-C6-O8-C9 -175°; C6-O8-C9-C10 165°; O8-C9-C10-C11 -62°,0.000
2,C1-P2-C5-C6 -80°; P2-C5-C6-O7 -113°; C5-C6-O8-C9 -180°; C6-O8-C9-C10 83°; O8-C9-C10-C11 61°,0.011
3,C1-P2-C5-C6 -171°; P2-C5-C6-O7 112°; C5-C6-O8-C9 180°; C6-O8-C9-C10 -81°; O8-C9-C10-C11 -60°,0.012
4,C1-P2-C5-C6 -166°; P2-C5-C6-O7 77°; C5-C6-O8-C9 180°; C6-O8-C9-C10 -107°; O8-C9-C10-C11 68°,0.019
5,C1-P2-C5-C6 -49°; P2-C5-C6-O7 -70°; C5-C6-O8-C9 179°; C6-O8-C9-C10 132°; O8-C9-C10-C11 -65°,0.020

CP(C)(=O)CC(=O)OC[N+](=O)[O-]

conformer,shape,relative energy (eV)
1,C1-P2-C5-C6 -46°; P2-C5-C6-O7 91°; C5-C6-O8-C9 177°; C6-O8-C9-N10 -78°; O8-C9-N10-O11 1°,0.000
2,C1-P2-C5-C6 175°; P2-C5-C6-O7 76°; C5-C6-O8-C9 178°; C6-O8-C9-N10 80°; O8-C9-N10-O11 -2°,0.073

CP(C)CC(=O)OCB(O)O

conformer,shape,relative energy (eV)
1,C1-P2-C4-C5 -82°; P2-C4-C5-O6 87°; C4-C5-O7-C8 167°; C5-O7-C8-B9 -79°; O7-C8-B9-O10 -6°,0.000
2,C1-P2-C4-C5 -77°; P2-C4-C5-O6 82°; C4-C5-O7-C8 175°; C5-O7-C8-B9 78°; O7-C8-B9-O10 -169°,0.106
3,C1-P2-C4-C5 -178°; P2-C4-C5-O6 80°; C4-C5-O7-C8 172°; C5-O7-C8-B9 76°; O7-C8-B9-O10 125°; hydrogen bond O11-H···O6 1.91 Å,0.166
4,C1-P2-C4-C5 70°; P2-C4-C5-O6 80°; C4-C5-O7-C8 177°; C5-O7-C8-B9 -49°; O7-C8-B9-O10 -40°,0.203
5,C1-P2-C4-C5 168°; P2-C4-C5-O6 -93°; C4-C5-O7-C8 -176°; C5-O7-C8-B9 53°; O7-C8-B9-O10 -153°,0.223